**Conformers, computed (gas phase, atoms numbered as in the SMILES, hydrogens last, from a machine-learned potential, ±0.4 kJ/mol)**

COC(=O)c1ccc(N)[nH]1

conformer: shape | energy above the lowest (kJ/mol)
- 1: C1-O2-C3-O4 0°; O2-C3-C5-C6 1°; C7-C8-N9-H16 2° | 0.00
- 2: C1-O2-C3-O4 0°; O2-C3-C5-C6 -180°; C7-C8-N9-H16 -3° | 5.17

C(=N/[C@@H]1CCOc2ccccc21)/[C@@]12CCCC[C@@H]1CCSC2

- 1: C1-N2-C3-C4 -109°; N2-C1-C13-C14 55°; C1 on C13 axial; C22 on C13 equatorial; C19 on C18 axial; C1 on C13 equatorial; C14 on C13 axial; C17 on C18 equatorial | 0.00
- 2: C1-N2-C3-C4 -118°; N2-C1-C13-C14 62°; C1 on C13 equatorial; C22 on C13 axial; C19 on C18 equatorial; C1 on C13 axial; C14 on C13 equatorial; C17 on C18 axial | 1.60
- 3: C1-N2-C3-C4 -115°; N2-C1-C13-C14 61°; C1 on C13 equatorial; C22 on C13 axial; C19 on C18 equatorial; C1 on C13 axial; C14 on C13 equatorial; C17 on C18 axial | 2.78
- 4: C1-N2-C3-C4 -135°; N2-C1-C13-C14 25°; C1 on C13 axial; C22 on C13 equatorial; C19 on C18 axial; C1 on C13 equatorial; C14 on C13 axial; C17 on C18 equatorial | 4.30
- 5: C1-N2-C3-C4 -96°; N2-C1-C13-C14 95°; C1 on C13 equatorial; C22 on C13 axial; C19 on C18 equatorial; C1 on C13 axial; C14 on C13 equatorial; C17 on C18 axial | 9.39

C(=N/[C@@H]1CCOc2ccccc21)/[C@@]12CCCC[C@H]1CCSC2

- 1: C1-N2-C3-C4 -116°; N2-C1-C13-C14 59°; C1 on C13 axial; C22 on C13 equatorial; C19 on C18 equatorial; C1 on C13 axial; C14 on C13 equatorial; C17 on C18 equatorial | 0.00
- 2: C1-N2-C3-C4 -122°; N2-C1-C13-C14 58° | 23.40
- 3: C1-N2-C3-C4 -113°; N2-C1-C13-C14 62° | 24.22

C(=N/[C@@H]1CCOc2ccccc21)/[C@]12CCCC[C@@H]1CCSC2

- 1: C1-N2-C3-C4 -110°; N2-C1-C13-C14 -65°; C1 on C13 axial; C22 on C13 equatorial; C19 on C18 equatorial; C1 on C13 axial; C14 on C13 equatorial; C17 on C18 equatorial | 0.00
- 2: C1-N2-C3-C4 -112°; N2-C1-C13-C14 -64°; C1 on C13 axial; C22 on C13 equatorial; C19 on C18 equatorial; C1 on C13 axial; C14 on C13 equatorial; C17 on C18 equatorial | 2.09
- 3: C1-N2-C3-C4 -101°; N2-C1-C13-C14 -35°; C1 on C13 axial; C22 on C13 equatorial; C19 on C18 equatorial; C1 on C13 axial; C14 on C13 equatorial; C17 on C18 equatorial | 17.00
- 4: C1-N2-C3-C4 -118°; N2-C1-C13-C14 118°; C1 on C13 axial; C22 on C13 equatorial; C19 on C18 equatorial; C1 on C13 axial; C14 on C13 equatorial; C17 on C18 equatorial | 21.89

C(=N\[C@@H]1CCOc2ccccc21)/[C@@]12CCCC[C@@H]1CCSC2

- 1: C1-N2-C3-C4 -122°; N2-C1-C13-C14 19°; C1 on C13 axial; C22 on C13 equatorial; C19 on C18 axial; C1 on C13 equatorial; C14 on C13 axial; C17 on C18 equatorial | 0.00
- 2: C1-N2-C3-C4 95°; N2-C1-C13-C14 24°; C1 on C13 axial; C22 on C13 equatorial; C19 on C18 axial; C1 on C13 equatorial; C14 on C13 axial; C17 on C18 equatorial | 7.89
- 3: C1-N2-C3-C4 -119°; N2-C1-C13-C14 126°; C1 on C13 axial; C22 on C13 equatorial; C19 on C18 axial; C1 on C13 equatorial; C14 on C13 axial; C17 on C18 equatorial | 9.64

c1cc2c(cn1)[C@@H]1NCCC[C@@H]1CS2

conformer: shape; energy above the lowest (kJ/mol)
- 1: differs in other angles; 0.00
- 2: differs in other angles; 8.25
- 3: differs in other angles; 9.22
- 4: differs in other angles; 13.37